**Conformers (computed, isolated molecules, atoms numbered as in the SMILES, hydrogens last, ±0.4 kJ/mol)**

C[C@@H]1C[C@]2(C(=O)O[C@@H]3NCCCS3)NC[C@H](C#N)C[C@@]12Cl:

conformer,shape,energy above the lowest (kJ/mol)
1,C3-C4-C5-O6 64°; C4-C5-O7-C8 -177°; C5-O7-C8-N9 -158°,0.00
2,C3-C4-C5-O6 87°; C4-C5-O7-C8 178°; C5-O7-C8-N9 -72°; C3 on C4 equatorial; C5 on C4 axial; C17 on C16 axial; Cl21 on C20 axial; C2 on C20 equatorial; O7 on C8 axial,2.38
3,C3-C4-C5-O6 -107°; C4-C5-O7-C8 177°; C5-O7-C8-N9 -66°,15.56

C[C@@H]1C[C@@]2(C(F)(F)F)[C@@H]3[C@H](CCSCC[C@H]3O)C[C@H]2S[C@H]1N:

conformer,shape,energy above the lowest (kJ/mol)
1,C3-C4-C5-F6 55°; C15-C16-O17-H40 77°; S20-C21-N22-H45 62°; C1 on C2 equatorial; C5 on C4 equatorial; C9 on C4 axial; C18 on C19 equatorial; N22 on C21 equatorial,0.00
2,C3-C4-C5-F6 179°; C15-C16-O17-H40 85°; S20-C21-N22-H45 62°,24.49
3,C3-C4-C5-F6 -59°; C15-C16-O17-H40 59°; S20-C21-N22-H45 -64°,32.64
4,C3-C4-C5-F6 -63°; C15-C16-O17-H40 66°; S20-C21-N22-H45 -51°,36.74
5,C3-C4-C5-F6 -66°; C15-C16-O17-H40 60°; S20-C21-N22-H45 -163°,40.76

C[C@@H]1C[C@@]2(C(F)F)CCCC[C@H]12:

conformer,shape,energy above the lowest (kJ/mol)
1,C3-C4-C5-F6 -157°; C3 on C4 equatorial; C5 on C4 axial; C2 on C12 equatorial,0.00
2,C3-C4-C5-F6 75°; C3 on C4 equatorial; C5 on C4 axial; C2 on C12 equatorial,3.62
3,C3-C4-C5-F6 -171°,10.42
4,C3-C4-C5-F6 63°,12.99
5,C3-C4-C5-F6 -55°,22.18